# Acidities (calculated, gas phase, 298.15 K, ±0.5 kcal/mol)

## CC(=O)C1CCC(Br)CC1

| ion formed | atom | deprotonation enthalpy (kcal/mol) |
| --- | --- | --- |
| [CH2-]C(=O)C1CCC(Br)CC1 | C | 360.1 |
| CC(=O)[C-]1CCC(Br)CC1 | C | 361.0 |

## CC(=O)C1CCC(C(F)F)CC1

| ion formed | atom | deprotonation enthalpy (kcal/mol) |
| --- | --- | --- |
| [CH2-]C(=O)C1CCC(C(F)F)CC1 | C | 361.1 |
| CC(=O)[C-]1CCC(C(F)F)CC1 | C | 362.3 |